Calculated electron affinities of radicals (gas phase, 298.15 K, from a machine-learned potential, ±0.02 eV)

| radical | anion | electron affinity (eV) |
| --- | --- | --- |
| C=NC[NH] | C=NC[NH-] | 0.989 |
| N#C[C](O)C(=O)OCC(=O)O | N#C[C-](O)C(=O)OCC(=O)O | 2.755 |
| N#CC([O])C(=O)OCC(=O)O | N#CC([O-])C(=O)OCC(=O)O | 3.579 |
| N#CC(O)C(=O)O[CH]C(=O)O | N#CC(O)C(=O)O[CH-]C(=O)O | 2.545 |
| N#CC(O)C(=O)OCC([O])=O | N#CC(O)C(=O)OCC(=O)[O-] | 4.451 |